**Enthalpies of homolysis, computed (gas phase, 298.15 K, from a machine-learned potential, ±0.5 kcal/mol)**

CC(=O)CCCCCC(N)=O

| bond | radicals formed | enthalpy of homolysis (kcal/mol) |
| --- | --- | --- |
| C-C | [CH3] + NC(=O)CCCCC[C]=O | 86.2 |
| C-C | C[C]=O + [CH2]CCCCC(N)=O | 86.2 |
| C-C | [CH2]C(C)=O + [CH2]CCCC(N)=O | 86.6 |
| C-C | [CH2]CC(C)=O + [CH2]CCC(N)=O | 91.9 |
| C-C | [CH2]CCC(C)=O + [CH2]CC(N)=O | 91.9 |
| C-C | [CH2]CCCC(C)=O + [CH2]C(N)=O | 88.7 |
| C-C | [CH2]CCCCC(C)=O + N[C]=O | 90.0 |
| C-N | CC(=O)CCCCC[C]=O + [NH2] | 101.1 |
| C-H | [CH2]C(=O)CCCCCC(N)=O + [H] | 96.4 |
| C-H | CC(=O)[CH]CCCCC(N)=O + [H] | 91.7 |
| C-H | CC(=O)C[CH]CCCC(N)=O + [H] | 98.5 |
| C-H | CC(=O)CC[CH]CCC(N)=O + [H] | 98.2 |
| C-H | CC(=O)CCC[CH]CC(N)=O + [H] | 99.0 |
| C-H | CC(=O)CCCC[CH]C(N)=O + [H] | 96.3 |
| N-H | CC(=O)CCCCCC([NH])=O + [H] | 112.7 |

CC(=O)CCCCCC1CC1

| bond | radicals formed | enthalpy of homolysis (kcal/mol) |
| --- | --- | --- |
| C-C | [CH3] + O=[C]CCCCCC1CC1 | 84.2 |
| C-C | C[C]=O + [CH2]CCCCC1CC1 | 83.6 |
| C-C | [CH2]C(C)=O + [CH2]CCCC1CC1 | 83.8 |
| C-C | [CH2]CC(C)=O + [CH2]CCC1CC1 | 88.9 |
| C-C | [CH2]CCC(C)=O + [CH2]CC1CC1 | 88.9 |
| C-C | [CH2]CCCC(C)=O + [CH2]C1CC1 | 86.0 |
| C-C | [CH2]CCCCC(C)=O + [CH]1CC1 | 98.1 |
| C-H | [CH2]C(=O)CCCCCC1CC1 + [H] | 96.4 |
| C-H | CC(=O)[CH]CCCCC1CC1 + [H] | 91.8 |
| C-H | CC(=O)C[CH]CCCC1CC1 + [H] | 99.3 |
| C-H | CC(=O)CC[CH]CCC1CC1 + [H] | 98.8 |
| C-H | CC(=O)CCC[CH]CC1CC1 + [H] | 98.8 |
| C-H | CC(=O)CCCC[CH]C1CC1 + [H] | 96.7 |
| C-H | CC(=O)CCCCC[C]1CC1 + [H] | 106.1 |
| C-H | CC(=O)CCCCCC1[CH]C1 + [H] | 108.7 |

CC(=O)CCCCCC=O

| bond | radicals formed | enthalpy of homolysis (kcal/mol) |
| --- | --- | --- |
| C-C | [CH3] + O=[C]CCCCCC=O | 84.3 |
| C-C | C[C]=O + [CH2]CCCCC=O | 83.8 |
| C-C | [CH2]C(C)=O + [CH2]CCCC=O | 84.0 |
| C-C | [CH2]CC(C)=O + [CH2]CCC=O | 89.0 |
| C-C | [CH2]CCC(C)=O + [CH2]CC=O | 88.9 |
| C-C | [CH2]CCCC(C)=O + [CH2]C=O | 82.5 |
| C-C | [CH2]CCCCC(C)=O + [CH]=O | 83.7 |
| C-H | [CH2]C(=O)CCCCCC=O + [H] | 96.3 |
| C-H | CC(=O)[CH]CCCCC=O + [H] | 91.8 |
| C-H | CC(=O)C[CH]CCCC=O + [H] | 98.8 |
| C-H | CC(=O)CC[CH]CCC=O + [H] | 98.3 |
| C-H | CC(=O)CCC[CH]CC=O + [H] | 99.8 |
| C-H | CC(=O)CCCC[CH]C=O + [H] | 90.6 |
| C-H | CC(=O)CCCCC[C]=O + [H] | 89.3 |

CC(=O)CCCCCCc1ccccc1

| bond | radicals formed | enthalpy of homolysis (kcal/mol) |
| --- | --- | --- |
| C-C | [CH3] + O=[C]CCCCCCc1ccccc1 | 84.9 |
| C-C | C[C]=O + [CH2]CCCCCc1ccccc1 | 84.3 |
| C-C | [CH2]C(C)=O + [CH2]CCCCc1ccccc1 | 84.5 |
| C-C | [CH2]CC(C)=O + [CH2]CCCc1ccccc1 | 89.5 |
| C-C | [CH2]CCC(C)=O + [CH2]CCc1ccccc1 | 89.7 |
| C-C | [CH2]CCCC(C)=O + [CH2]Cc1ccccc1 | 90.0 |
| C-C | [CH2]CCCCC(C)=O + [CH2]c1ccccc1 | 77.9 |
| C-C | [CH2]CCCCCC(C)=O + [c]1ccccc1 | 103.3 |
| C-H | [CH2]C(=O)CCCCCCc1ccccc1 + [H] | 96.5 |
| C-H | CC(=O)[CH]CCCCCc1ccccc1 + [H] | 91.5 |
| C-H | CC(=O)C[CH]CCCCc1ccccc1 + [H] | 98.5 |
| C-H | CC(=O)CC[CH]CCCc1ccccc1 + [H] | 98.4 |
| C-H | CC(=O)CCC[CH]CCc1ccccc1 + [H] | 97.5 |
| C-H | CC(=O)CCCC[CH]Cc1ccccc1 + [H] | 98.2 |
| C-H | CC(=O)CCCCC[CH]c1ccccc1 + [H] | 88.3 |
| C-H | CC(=O)CCCCCCc1[c]cccc1 + [H] | 112.3 |
| C-H | CC(=O)CCCCCCc1c[c]ccc1 + [H] | 112.4 |
| C-H | CC(=O)CCCCCCc1cc[c]cc1 + [H] | 112.9 |

CC(=O)CCCCCCl

| bond | radicals formed | enthalpy of homolysis (kcal/mol) |
| --- | --- | --- |
| C-C | [CH3] + O=[C]CCCCCCl | 84.7 |
| C-C | C[C]=O + [CH2]CCCCCl | 84.1 |
| C-C | [CH2]C(C)=O + [CH2]CCCCl | 84.1 |
| C-C | [CH2]CC(C)=O + [CH2]CCCl | 89.7 |
| C-C | [CH2]CCC(C)=O + [CH2]CCl | 89.4 |
| C-C | [CH2]CCCC(C)=O + [CH2]Cl | 88.8 |
| C-Cl | [CH2]CCCCC(C)=O + [Cl] | 85.4 |
| C-H | [CH2]C(=O)CCCCCCl + [H] | 96.4 |
| C-H | CC(=O)[CH]CCCCCl + [H] | 91.3 |
| C-H | CC(=O)C[CH]CCCCl + [H] | 98.8 |
| C-H | CC(=O)CC[CH]CCCl + [H] | 99.7 |
| C-H | CC(=O)CCC[CH]CCl + [H] | 98.1 |
| C-H | CC(=O)CCCC[CH]Cl + [H] | 97.5 |

CC(=O)CCCCCN(C)C

| bond | radicals formed | enthalpy of homolysis (kcal/mol) |
| --- | --- | --- |
| C-C | [CH3] + CN(C)CCCCC[C]=O | 84.7 |
| C-C | C[C]=O + [CH2]CCCCN(C)C | 84.3 |
| C-C | [CH2]C(C)=O + [CH2]CCCN(C)C | 84.4 |
| C-C | [CH2]CC(C)=O + [CH2]CCN(C)C | 89.4 |
| C-C | [CH2]CCC(C)=O + [CH2]CN(C)C | 89.2 |
| C-C | [CH2]CCCC(C)=O + [CH2]N(C)C | 81.1 |
| C-N | [CH2]CCCCC(C)=O + C[N]C | 79.6 |
| C-N | C[N]CCCCCC(C)=O + [CH3] | 78.6 |
| C-H | [CH2]C(=O)CCCCCN(C)C + [H] | 96.7 |
| C-H | CC(=O)[CH]CCCCN(C)C + [H] | 92.2 |
| C-H | CC(=O)C[CH]CCCN(C)C + [H] | 98.2 |
| C-H | CC(=O)CC[CH]CCN(C)C + [H] | 98.5 |
| C-H | CC(=O)CCC[CH]CN(C)C + [H] | 98.3 |
| C-H | CC(=O)CCCC[CH]N(C)C + [H] | 92.3 |
| C-H | [CH2]N(C)CCCCCC(C)=O + [H] | 92.5 |

CC(=O)CCCCCNC(C)=O

| bond | radicals formed | enthalpy of homolysis (kcal/mol) |
| --- | --- | --- |
| C-C | [CH3] + CC(=O)NCCCCC[C]=O | 85.1 |
| C-C | C[C]=O + [CH2]CCCCNC(C)=O | 85.6 |
| C-C | [CH2]C(C)=O + [CH2]CCCNC(C)=O | 85.8 |
| C-C | [CH2]CC(C)=O + [CH2]CCNC(C)=O | 91.0 |
| C-C | [CH2]CCC(C)=O + [CH2]CNC(C)=O | 91.8 |
| C-C | [CH2]CCCC(C)=O + [CH2]NC(C)=O | 85.0 |
| C-N | [CH2]CCCCC(C)=O + CC([NH])=O | 97.7 |
| C-N | CC(=O)CCCCC[NH] + C[C]=O | 98.4 |
| C-C | CC(=O)CCCCCN[C]=O + [CH3] | 88.4 |
| C-H | [CH2]C(=O)CCCCCNC(C)=O + [H] | 97.7 |
| C-H | CC(=O)[CH]CCCCNC(C)=O + [H] | 91.7 |
| C-H | CC(=O)C[CH]CCCNC(C)=O + [H] | 97.4 |
| C-H | CC(=O)CC[CH]CCNC(C)=O + [H] | 96.5 |
| C-H | CC(=O)CCC[CH]CNC(C)=O + [H] | 98.9 |
| C-H | CC(=O)CCCC[CH]NC(C)=O + [H] | 93.4 |
| N-H | CC(=O)CCCCC[N]C(C)=O + [H] | 108.7 |
| C-H | [CH2]C(=O)NCCCCCC(C)=O + [H] | 98.2 |

CC(=O)CCCCCS

| bond | radicals formed | enthalpy of homolysis (kcal/mol) |
| --- | --- | --- |
| C-C | [CH3] + O=[C]CCCCCS | 85.3 |
| C-C | C[C]=O + [CH2]CCCCS | 84.9 |
| C-C | [CH2]C(C)=O + [CH2]CCCS | 85.0 |
| C-C | [CH2]CC(C)=O + [CH2]CCS | 90.1 |
| C-C | [CH2]CCC(C)=O + [CH2]CS | 89.4 |
| C-C | [CH2]CCCC(C)=O + [CH2]S | 84.2 |
| C-S | [CH2]CCCCC(C)=O + [SH] | 75.8 |
| C-H | [CH2]C(=O)CCCCCS + [H] | 97.4 |
| C-H | CC(=O)[CH]CCCCS + [H] | 92.0 |
| C-H | CC(=O)C[CH]CCCS + [H] | 99.1 |
| C-H | CC(=O)CC[CH]CCS + [H] | 98.9 |
| C-H | CC(=O)CCC[CH]CS + [H] | 98.1 |
| C-H | CC(=O)CCCC[CH]S + [H] | 93.6 |
| S-H | CC(=O)CCCCC[S] + [H] | 87.7 |